**Computed conformers of C/C(=C\C(F)F)S(C)(=O)=O (gas phase, atoms numbered as in the SMILES, hydrogens last, ±0.4 kJ/mol)**

conformer	shape	energy above the lowest (kJ/mol)
1	C2-C3-C4-F5 -131°; C1-C2-S7-C8 -73°	0.0
2	C2-C3-C4-F5 65°; C1-C2-S7-C8 -71°	0.3